**Calculated conformers (gas phase, atoms numbered as in the SMILES, hydrogens last, from a machine-learned potential, ±0.4 kJ/mol)**

C/N=C(\CC=O)SC

conformer	shape	relative energy (kJ/mol)
1	N2-C3-C4-C5 75°; C3-C4-C5-O6 -121°; N2-C3-S7-C8 -1°	0.00
2	N2-C3-C4-C5 83°; C3-C4-C5-O6 -123°; N2-C3-S7-C8 -3°	0.40
3	N2-C3-C4-C5 70°; C3-C4-C5-O6 -6°; N2-C3-S7-C8 -1°	1.84
4	N2-C3-C4-C5 -88°; C3-C4-C5-O6 -142°; N2-C3-S7-C8 1°	5.25

COC(=O)OCc1ccc(C#N)cc1

conformer	shape	relative energy (kJ/mol)
1	C1-O2-C3-O4 0°; O2-C3-O5-C6 -177°; C3-O5-C6-C7 81°; O5-C6-C7-C8 -102°	0.00
2	C1-O2-C3-O4 0°; O2-C3-O5-C6 -179°; C3-O5-C6-C7 179°; O5-C6-C7-C8 -2°	3.04
3	C1-O2-C3-O4 0°; O2-C3-O5-C6 -180°; C3-O5-C6-C7 -180°; O5-C6-C7-C8 -90°	4.72
4	C1-O2-C3-O4 -180°; O2-C3-O5-C6 -177°; C3-O5-C6-C7 85°; O5-C6-C7-C8 -94°	13.32

N#Cc1ccc(/C=N/C(=O)CC(=O)O)cc1

conformer	shape	relative energy (kJ/mol)
1	C5-C6-C7-N8 -2°; C7-N8-C9-O10 -64°; N8-C9-C11-C12 -73°; C9-C11-C12-O13 -6°; C11-C12-O14-H22 179°	0.00
2	C5-C6-C7-N8 -180°; C7-N8-C9-O10 -45°; N8-C9-C11-C12 -166°; C9-C11-C12-O13 164°; C11-C12-O14-H22 6°; hydrogen bond O14-H···O10 1.76 Å	4.20
3	C5-C6-C7-N8 0°; C7-N8-C9-O10 -47°; N8-C9-C11-C12 -46°; C9-C11-C12-O13 130°; C11-C12-O14-H22 -179°	4.89

C=CO[C@H](/C=C/CF)c1ccc(C)cc1

conformer	shape	relative energy (kJ/mol)
1	C1-C2-O3-C4 -3°; C2-O3-C4-C5 -162°; O3-C4-C5-C6 -130°; C5-C6-C7-F8 122°; O3-C4-C9-C10 -148°	0.00
2	C1-C2-O3-C4 -4°; C2-O3-C4-C5 -162°; O3-C4-C5-C6 -126°; C5-C6-C7-F8 2°; O3-C4-C9-C10 35°	0.04
3	C1-C2-O3-C4 -3°; C2-O3-C4-C5 -165°; O3-C4-C5-C6 -1°; C5-C6-C7-F8 -2°; O3-C4-C9-C10 38°	0.27
4	C1-C2-O3-C4 -3°; C2-O3-C4-C5 -164°; O3-C4-C5-C6 0°; C5-C6-C7-F8 -121°; O3-C4-C9-C10 -143°	0.88
5	C1-C2-O3-C4 8°; C2-O3-C4-C5 -83°; O3-C4-C5-C6 -4°; C5-C6-C7-F8 2°; O3-C4-C9-C10 -115°	3.50

C=CO[C@H](/C=C\CF)c1ccc(C)cc1

conformer	shape	relative energy (kJ/mol)
1	C1-C2-O3-C4 -1°; C2-O3-C4-C5 -77°; O3-C4-C5-C6 139°; C5-C6-C7-F8 3°; O3-C4-C9-C10 33°	0.00
2	C1-C2-O3-C4 0°; C2-O3-C4-C5 -75°; O3-C4-C5-C6 152°; C5-C6-C7-F8 -20°; O3-C4-C9-C10 36°	0.69
3	C1-C2-O3-C4 7°; C2-O3-C4-C5 -80°; O3-C4-C5-C6 -17°; C5-C6-C7-F8 -168°; O3-C4-C9-C10 -137°	2.31
4	C1-C2-O3-C4 180°; C2-O3-C4-C5 -173°; O3-C4-C5-C6 142°; C5-C6-C7-F8 -140°; O3-C4-C9-C10 -145°	3.00
5	C1-C2-O3-C4 -177°; C2-O3-C4-C5 -172°; O3-C4-C5-C6 141°; C5-C6-C7-F8 -138°; O3-C4-C9-C10 -145°	3.03

N#CN1CCC(C(N)=O)CC1

conformer	shape	relative energy (kJ/mol)
1	C5-C6-C7-N8 -123°; C6-C7-N8-H17 -179°	0.00
2	C5-C6-C7-N8 172°; C6-C7-N8-H17 -174°	2.77
3	C5-C6-C7-N8 63°; C6-C7-N8-H17 -180°	5.86
4	C5-C6-C7-N8 69°; C6-C7-N8-H17 -10°	22.12
5	C5-C6-C7-N8 -155°; C6-C7-N8-H17 10°	22.61